## Proton affinities (computed, isolated molecules, 298.15 K, machine-learned potential, ±2 kJ/mol)

### Oc1cnc(C(F)(F)F)cn1

ion formed: atom; proton affinity (kJ/mol)
Oc1c[nH+]c(C(F)(F)F)cn1: N; 841
Oc1cnc(C(F)(F)F)c[nH+]1: N; 829
[OH2+]c1cnc(C(F)(F)F)cn1: O; 667

### Oc1cnc(C2CC2)cn1

Oc1c[nH+]c(C2CC2)cn1: N; 905
Oc1cnc(C2CC2)c[nH+]1: N; 879
[OH2+]c1cnc(C2CC2)cn1: O; 725

### Oc1cnc(Cl)cn1

Oc1c[nH+]c(Cl)cn1: N; 858
Oc1cnc(Cl)c[nH+]1: N; 844
[OH2+]c1cnc(Cl)cn1: O; 687

### Oc1cnccn1

Oc1c[nH+]ccn1: N; 883
Oc1cncc[nH+]1: N; 864
[OH2+]c1cnccn1: O; 701